# Enthalpies of homolysis (computed, gas phase, 298.15 K, some bonds left out, ±0.5 kcal/mol)

## N#CC=COP(=O)(O)O

bond	radicals formed	enthalpy of homolysis (kcal/mol)
C-C	[C]#N + [CH]=COP(=O)(O)O	134.3
C-O	[CH]=CC#N + [O]P(=O)(O)O	106.3
O-P	N#CC=C[O] + O=[P](O)O	86.6
O-P	N#CC=CO[P](=O)O + [OH] (hydroxyl radical)	123.6
C-H	N#C[C]=COP(=O)(O)O + [H] (hydrogen atom)	109.9
C-H	N#CC=[C]OP(=O)(O)O + [H] (hydrogen atom)	110.3
O-H	N#CC=COP([O])(=O)O + [H] (hydrogen atom)	116.2

## NCC=COP(=O)(O)O

bond	radicals formed	enthalpy of homolysis (kcal/mol)
C-N	[NH2] (amino radical) + [CH2]C=COP(=O)(O)O	78.0
C-C	[CH2]N + [CH]=COP(=O)(O)O	103.7
C-O	[CH]=CCN + [O]P(=O)(O)O	111.6
O-P	NCC=C[O] + O=[P](O)O	93.8
O-P	NCC=CO[P](=O)O + [OH] (hydroxyl radical)	124.8
N-H	[NH]CC=COP(=O)(O)O + [H] (hydrogen atom)	102.9
C-H	N[CH]C=COP(=O)(O)O + [H] (hydrogen atom)	85.2
C-H	NC[C]=COP(=O)(O)O + [H] (hydrogen atom)	110.5
C-H	NCC=[C]OP(=O)(O)O + [H] (hydrogen atom)	110.1
O-H	NCC=COP([O])(=O)O + [H] (hydrogen atom)	114.4

## O=CC=COP(=O)(O)O

bond	radicals formed	enthalpy of homolysis (kcal/mol)
C-C	[CH]=O (formyl radical) + [CH]=COP(=O)(O)O	100.6
C-O	[CH]=CC=O + [O]P(=O)(O)O	105.8
O-P	[O]C=CC=O + O=[P](O)O	89.6
O-P	O=CC=CO[P](=O)O + [OH] (hydroxyl radical)	123.7
C-H	O=[C]C=COP(=O)(O)O + [H] (hydrogen atom)	91.1
C-H	O=C[C]=COP(=O)(O)O + [H] (hydrogen atom)	111.9
C-H	O=CC=[C]OP(=O)(O)O + [H] (hydrogen atom)	108.4
O-H	[O]P(=O)(O)OC=CC=O + [H] (hydrogen atom)	116.4

## O=P(O)(O)OC=CCl

bond	radicals formed	enthalpy of homolysis (kcal/mol)
O-P	O=[P](O)OC=CCl + [OH] (hydroxyl radical)	123.2
O-P	O=[P](O)O + [O]C=CCl	84.1
C-O	[O]P(=O)(O)O + [CH]=CCl	103.3
C-Cl	[CH]=COP(=O)(O)O + [Cl] (chlorine atom)	96.0
O-H	[O]P(=O)(O)OC=CCl + [H] (hydrogen atom)	116.1
C-H	O=P(O)(O)O[C]=CCl + [H] (hydrogen atom)	112.5
C-H	O=P(O)(O)OC=[C]Cl + [H] (hydrogen atom)	111.8

## O=P(O)(O)OC=CO

bond	radicals formed	enthalpy of homolysis (kcal/mol)
O-P	O=[P](O)OC=CO + [OH] (hydroxyl radical)	123.9
O-P	O=[P](O)O + [O]C=CO	80.2
C-O	[O]P(=O)(O)O + [CH]=CO	108.0
C-O	[CH]=COP(=O)(O)O + [OH] (hydroxyl radical)	114.8
C-H	O=P(O)(O)O[C]=CO + [H] (hydrogen atom)	115.0
C-H	O=P(O)(O)OC=[C]O + [H] (hydrogen atom)	110.8
O-H	[O]C=COP(=O)(O)O + [H] (hydrogen atom)	81.1

## C=CO[Si](C)(C)C

bond	radicals formed	enthalpy of homolysis (kcal/mol)
C-O	[CH]=C (vinyl radical) + C[Si](C)(C)[O]	110.3
O-Si	C=C[O] + C[Si](C)C	99.5
C-Si	C=CO[Si](C)C + [CH3] (methyl radical)	94.1
C-H	[CH]=CO[Si](C)(C)C + [H] (hydrogen atom)	112.4
C-H	C=[C]O[Si](C)(C)C + [H] (hydrogen atom)	106.0
C-H	[CH2][Si](C)(C)OC=C + [H] (hydrogen atom)	101.1

## C[Si](C)(C)OC=CN

bond	radicals formed	enthalpy of homolysis (kcal/mol)
C-Si	[CH3] (methyl radical) + C[Si](C)OC=CN	94.4
O-Si	C[Si](C)C + NC=C[O]	85.1
C-O	C[Si](C)(C)[O] + [CH]=CN	111.1
C-N	[CH]=CO[Si](C)(C)C + [NH2] (amino radical)	102.4
C-H	[CH2][Si](C)(C)OC=CN + [H] (hydrogen atom)	101.2
C-H	C[Si](C)(C)O[C]=CN + [H] (hydrogen atom)	110.0
C-H	C[Si](C)(C)OC=[C]N + [H] (hydrogen atom)	109.4
N-H	C[Si](C)(C)OC=C[NH] + [H] (hydrogen atom)	84.0

## C[Si](C)(C)OC=CO

bond	radicals formed	enthalpy of homolysis (kcal/mol)
C-Si	[CH3] (methyl radical) + C[Si](C)OC=CO	94.5
O-Si	C[Si](C)C + [O]C=CO	88.3
C-O	C[Si](C)(C)[O] + [CH]=CO	111.4
C-O	[CH]=CO[Si](C)(C)C + [OH] (hydroxyl radical)	110.0
C-H	[CH2][Si](C)(C)OC=CO + [H] (hydrogen atom)	101.3
C-H	C[Si](C)(C)O[C]=CO + [H] (hydrogen atom)	110.8
C-H	C[Si](C)(C)OC=[C]O + [H] (hydrogen atom)	113.2
O-H	C[Si](C)(C)OC=C[O] + [H] (hydrogen atom)	76.0